# Conformers (computed, isolated molecules, atoms numbered as in the SMILES, hydrogens last, ±0.4 kJ/mol)

## CO[C@H]1CCC[C@@H]1C(=O)Oc1ccccc1

{"conformer": "1", "shape": "C1-O2-C3-C4 169°; C6-C7-C8-O9 -22°; C7-C8-O10-C11 177°; C8-O10-C11-C12 75°", "energy_above_the_lowest_kj_per_mol": 0.0}
{"conformer": "2", "shape": "C1-O2-C3-C4 169°; C6-C7-C8-O9 -28°; C7-C8-O10-C11 174°; C8-O10-C11-C12 -73°", "energy_above_the_lowest_kj_per_mol": 0.0}
{"conformer": "3", "shape": "C1-O2-C3-C4 171°; C6-C7-C8-O9 -93°; C7-C8-O10-C11 -176°; C8-O10-C11-C12 -127°", "energy_above_the_lowest_kj_per_mol": 2.8}
{"conformer": "4", "shape": "C1-O2-C3-C4 79°; C6-C7-C8-O9 -96°; C7-C8-O10-C11 -174°; C8-O10-C11-C12 76°", "energy_above_the_lowest_kj_per_mol": 2.9}
{"conformer": "5", "shape": "C1-O2-C3-C4 170°; C6-C7-C8-O9 137°; C7-C8-O10-C11 -178°; C8-O10-C11-C12 -56°", "energy_above_the_lowest_kj_per_mol": 3.6}

## CO[C@H]1CCC[C@H]1C(F)(F)S(C)(=O)=O

{"conformer": "1", "shape": "C1-O2-C3-C4 89°; C6-C7-C8-F9 -67°; C7-C8-S11-C12 171°", "energy_above_the_lowest_kj_per_mol": 0.0}
{"conformer": "2", "shape": "C1-O2-C3-C4 81°; C6-C7-C8-F9 43°; C7-C8-S11-C12 -177°", "energy_above_the_lowest_kj_per_mol": 1.9}
{"conformer": "3", "shape": "C1-O2-C3-C4 83°; C6-C7-C8-F9 162°; C7-C8-S11-C12 -178°", "energy_above_the_lowest_kj_per_mol": 2.2}
{"conformer": "4", "shape": "C1-O2-C3-C4 77°; C6-C7-C8-F9 -62°; C7-C8-S11-C12 -114°", "energy_above_the_lowest_kj_per_mol": 8.7}